**Computed reaction enthalpies from bond strengths (gas phase, 298.15 K, bond dissociation enthalpies in kJ/mol, from a machine-learned potential, ±3 kJ/mol)**

CSc1ccc(-c2ccccc2)nc1 + C (methane) -> CSC (dimethyl sulfide) + c1ccc(-c2ccccn2)cc1 (2-phenylpyridine); broken S-C in CSc1ccc(-c2ccccc2)nc1 361.2, C-H in C (methane) 438.0; formed S-C in CSC (dimethyl sulfide) 304.5, C-H in c1ccc(-c2ccccn2)cc1 (2-phenylpyridine) 475.6; ΔH 799.2 - 780.1 = 19.1 kJ/mol